Enthalpies of isomers of C9H12, computed (isolated molecules, 298.15 K, machine-learned potential, ±0.19 kcal/mol)

| isomer | enthalpy above the lowest of these (kcal/mol) |
| --- | --- |
| C#CC[C@@H]1[C@H]2CCC[C@@H]12 | 0.0 |
| C#CC[C@H]1[C@H]2CCC[C@@H]12 | 3.7 |